**Conformers, computed (gas phase, atoms numbered as in the SMILES, hydrogens last, machine-learned potential, ±0.4 kJ/mol)**

**C=NOC(=O)CC#CC**

conformer	shape	relative energy (kJ/mol)
1	C1-N2-O3-C4 -179°; N2-O3-C4-O5 0°; O3-C4-C6-C7 -179°	0.00
2	C1-N2-O3-C4 -179°; N2-O3-C4-O5 -2°; O3-C4-C6-C7 -67°	0.28
3	C1-N2-O3-C4 -179°; N2-O3-C4-O5 -3°; O3-C4-C6-C7 -68°	0.30
4	C1-N2-O3-C4 176°; N2-O3-C4-O5 175°; O3-C4-C6-C7 -71°	0.46
5	C1-N2-O3-C4 -177°; N2-O3-C4-O5 0°; O3-C4-C6-C7 -44°	0.62

**C=NOC(=O)CC(=O)O**

conformer	shape	relative energy (kJ/mol)
1	C1-N2-O3-C4 176°; N2-O3-C4-O5 179°; O3-C4-C6-C7 -68°; C4-C6-C7-O8 -15°; C6-C7-O9-H14 177°	0.00
2	C1-N2-O3-C4 -180°; N2-O3-C4-O5 0°; O3-C4-C6-C7 -180°; C4-C6-C7-O8 180°; C6-C7-O9-H14 0°; hydrogen bond O9-H···O5 1.75 Å	1.14
3	C1-N2-O3-C4 -179°; N2-O3-C4-O5 179°; O3-C4-C6-C7 64°; C4-C6-C7-O8 -156°; C6-C7-O9-H14 178°	1.46
4	C1-N2-O3-C4 -179°; N2-O3-C4-O5 180°; O3-C4-C6-C7 180°; C4-C6-C7-O8 -180°; C6-C7-O9-H14 0°; hydrogen bond O9-H···O5 1.74 Å	1.47
5	C1-N2-O3-C4 -178°; N2-O3-C4-O5 -180°; O3-C4-C6-C7 179°; C4-C6-C7-O8 -98°; C6-C7-O9-H14 -177°	3.20

**C=NOC(=O)CC(C)=O**

conformer	shape	relative energy (kJ/mol)
1	C1-N2-O3-C4 176°; N2-O3-C4-O5 180°; O3-C4-C6-C7 -67°; C4-C6-C7-C8 161°	0.00
2	C1-N2-O3-C4 -177°; N2-O3-C4-O5 -176°; O3-C4-C6-C7 -69°; C4-C6-C7-C8 -29°	1.98
3	C1-N2-O3-C4 177°; N2-O3-C4-O5 0°; O3-C4-C6-C7 102°; C4-C6-C7-C8 72°	2.57
4	C1-N2-O3-C4 178°; N2-O3-C4-O5 179°; O3-C4-C6-C7 -179°; C4-C6-C7-C8 -72°	2.58
5	C1-N2-O3-C4 -177°; N2-O3-C4-O5 0°; O3-C4-C6-C7 -80°; C4-C6-C7-C8 -56°	3.48

**C=NOC(=O)CC(N)=O**

conformer	shape	relative energy (kJ/mol)
1	C1-N2-O3-C4 -175°; N2-O3-C4-O5 4°; O3-C4-C6-C7 -147°; C4-C6-C7-N8 -31°; C6-C7-N8-H14 12°; hydrogen bond N8-H···O5 2.01 Å	0.00
2	C1-N2-O3-C4 -180°; N2-O3-C4-O5 179°; O3-C4-C6-C7 -179°; C4-C6-C7-N8 -6°; C6-C7-N8-H14 179°; hydrogen bond N8-H···O5 1.95 Å	2.37
3	C1-N2-O3-C4 174°; N2-O3-C4-O5 178°; O3-C4-C6-C7 -65°; C4-C6-C7-N8 159°; C6-C7-N8-H14 -176°	11.61